Geometry, calculated (isolated molecules, Å, at the energy minimum)

20
C6H9F2NO2
F -1.10 -1.57 -1.79
C -0.34 0.11 -0.31
H -2.05 -0.27 1.61
H -2.37 -0.20 -1.08
O -0.28 -0.86 0.70
C -1.34 -0.29 -1.41
C 1.06 0.22 -0.89
H 1.24 -0.65 -1.52
O -0.87 1.33 0.15
H 2.16 -0.67 0.75
C 1.99 1.37 1.10
C 2.16 0.25 0.17
H 3.14 0.35 -0.31
F -1.16 0.49 -2.49
H -1.25 -1.73 2.23
H -0.24 1.74 0.76
H 1.11 1.11 -1.52
N 1.78 2.26 1.81
H -2.13 -1.81 0.69
C -1.51 -1.18 1.33

Structure: CO[C@@](O)(CCC#N)C(F)F

25
C7H14N2O2
C 1.68 -1.44 2.98
C -0.49 2.29 -0.10
C -0.36 -0.14 0.03
O -1.59 -0.19 0.70
H -1.37 -0.72 -2.35
H 0.76 -2.33 1.33
H -0.33 -1.50 2.42
H -2.11 -1.85 -1.19
H 1.70 -0.14 0.59
C 0.64 -1.44 1.95
C -1.18 -1.57 -1.70
H 0.59 1.94 -2.43
H 0.45 2.59 0.40
H 0.64 0.70 1.72
N 2.50 -1.42 3.79
H 0.86 0.19 -2.31
H 1.72 1.30 -1.23
H -1.27 2.22 0.66
N -0.36 1.04 -0.83
H -2.25 0.13 0.08
C 0.73 -0.18 1.09
O -0.16 -1.28 -0.76
H -0.83 -2.41 -2.29
C 0.77 1.11 -1.74
H -0.76 3.08 -0.80

Structure: CO[C@@](O)(CCC#N)N(C)C